One bond to hydrogen stretched or pressed: computed positions (Å) and forces (meV/Å, ±9); atoms in the order of the SMILES, hydrogens last

molecule	bond	relaxed length (Å)	length (Å)	force on H, away from its neighbour (meV/Å)	energy above the relaxed shape (meV)
[N-]=[N+]=Cc1ccccn1	C3–H10	1.076	1.399	-4993	1086
NC[C@@H](CO)CC(N)=O	N8–H20	1.010	1.111	-3183	180
Cc1ccc([C@@H](O)C(=O)COC(F)(F)F)cc1	O7–H24	0.967	0.850	8680	439

## [N-]=[N+]=Cc1ccccn1

atom	x (Å)	y (Å)	z (Å)	Fx (meV/Å)	Fy (meV/Å)	Fz (meV/Å)
N1	-1.625	-3.494	0.187	-181	-181	92
N2	-0.860	-2.789	-0.259	477	208	-351
C3	0.009	-1.947	-0.747	2592	-1767	-3065
C4	0.021	-0.591	-0.243	233	92	-170
C5	0.944	0.335	-0.750	-23	17	30
C6	0.932	1.623	-0.250	-8	18	10
C7	0.007	1.959	0.736	-4	-33	-22
C8	-0.865	0.972	1.171	-13	43	39
N9	-0.872	-0.278	0.706	-5	-101	-51
H10	0.870	-2.444	-1.731	-3094	1733	3515
H11	1.647	0.037	-1.514	1	-16	-10
H12	1.631	2.359	-0.622	1	-9	0
H13	-0.040	2.953	1.152	1	10	8
H14	-1.601	1.190	1.936	23	-13	-24

## NC[C@@H](CO)CC(N)=O

atom	x (Å)	y (Å)	z (Å)	Fx (meV/Å)	Fy (meV/Å)	Fz (meV/Å)
N1	-0.567	-1.103	1.799	-44	29	16
C2	-0.573	-1.217	0.334	12	25	-12
C3	0.699	-0.640	-0.275	12	-3	10
C4	0.629	-0.694	-1.802	-4	9	-4
O5	-0.486	-0.027	-2.351	4	-43	-7
C6	1.039	0.763	0.255	17	-15	8
C7	-0.091	1.757	0.094	-34	-63	99
N8	-0.917	1.857	1.160	118	-2252	2113
O9	-0.237	2.422	-0.925	-8	14	-18
H10	0.214	-1.621	2.184	21	1	10
H11	-1.401	-1.533	2.177	0	-12	2
H12	-0.682	-2.250	-0.013	1	-5	15
H13	-1.430	-0.662	-0.044	-11	3	1
H14	1.539	-1.285	0.011	-2	-1	-2
H15	0.543	-1.734	-2.116	-6	-6	-7
H16	1.565	-0.301	-2.213	3	4	1
H17	-0.393	0.916	-2.167	1	37	15
H18	1.307	0.695	1.308	0	10	-15
H19	1.893	1.155	-0.295	4	-5	-1
H20	-0.899	1.030	1.902	-20	2268	-2238
H21	-1.754	2.398	1.040	-61	3	15

## Cc1ccc([C@@H](O)C(=O)COC(F)(F)F)cc1

atom	x (Å)	y (Å)	z (Å)	Fx (meV/Å)	Fy (meV/Å)	Fz (meV/Å)
C1	-0.887	-3.859	0.860	20	9	-13
C2	-0.461	-2.567	0.222	5	-11	17
C3	0.671	-1.887	0.661	5	12	-5
C4	1.076	-0.702	0.053	-9	7	0
C5	0.348	-0.171	-1.005	-5	-28	-6
C6	0.743	1.142	-1.651	136	-66	120
O7	0.728	1.073	-3.051	5999	-5345	2823
C8	-0.246	2.207	-1.197	-42	33	-133
O9	-0.988	2.739	-1.992	34	-29	46
C10	-0.363	2.540	0.272	19	-6	17
O11	0.915	2.356	0.885	-8	7	21
C12	0.905	2.375	2.228	11	12	-26
F13	0.457	3.537	2.713	-1	-1	1
F14	2.141	2.191	2.647	8	2	9
F15	0.133	1.418	2.746	-11	-14	7
C16	-0.786	-0.847	-1.455	28	-10	34
C17	-1.181	-2.030	-0.848	-31	-9	-15
H18	-1.970	-3.909	0.957	-9	-5	1
H19	-0.569	-4.711	0.258	-3	4	4
H20	-0.449	-3.969	1.850	-3	-1	-5
H21	1.247	-2.286	1.486	0	-6	0
H22	1.960	-0.188	0.407	-1	-2	-1
H23	1.739	1.423	-1.299	-31	-19	-13
H24	0.124	1.612	-3.310	-6114	5454	-2875
H25	-0.696	3.570	0.378	1	-13	-9
H26	-1.096	1.863	0.716	0	-2	5
H27	-1.348	-0.450	-2.290	-14	8	-13
H28	-2.062	-2.547	-1.207	15	16	5